Bonds broken and formed (computed, isolated molecules, 298.15 K, bond dissociation enthalpies in kJ/mol, from a machine-learned potential, ±2 kJ/mol)

C#CCNCc1ccccc1 + chlorine, ClCl → C#CCNCc1ccc(Cl)cc1 + hydrogen chloride, Cl: ΔH -124 kJ/mol
  broken: C-H in C#CCNCc1ccccc1 472, Cl-Cl in chlorine, ClCl 242
  formed: C-Cl in C#CCNCc1ccc(Cl)cc1 407, H-Cl in hydrogen chloride, Cl 431

C=CCNCC(=O)OC + water, O → allyl alcohol, C=CCO + COC(=O)CN: ΔH 30 kJ/mol
  broken: C-N in C=CCNCC(=O)OC 286, O-H in water, O 496
  formed: C-O in allyl alcohol, C=CCO 331, N-H in COC(=O)CN 421